Conformers of COC[C@H]1CCC=C[C@H]1c1ccc(C)cc1, computed (isolated molecules, atoms numbered as in the SMILES, hydrogens last, ±0.004 eV)

| conformer | shape | relative energy (eV) |
| --- | --- | --- |
| 1 | C1-O2-C3-C4 173°; O2-C3-C4-C5 176°; C8-C9-C10-C11 -141° | 0.000 |
| 2 | C1-O2-C3-C4 173°; O2-C3-C4-C5 176°; C8-C9-C10-C11 -141° | 0.001 |
| 3 | C1-O2-C3-C4 -177°; O2-C3-C4-C5 66°; C8-C9-C10-C11 42° | 0.048 |
| 4 | C1-O2-C3-C4 179°; O2-C3-C4-C5 52°; C8-C9-C10-C11 31° | 0.071 |
| 5 | C1-O2-C3-C4 179°; O2-C3-C4-C5 51°; C8-C9-C10-C11 -153° | 0.071 |